Enthalpies of homolysis of C=CC([SiH3])SC#N, computed (isolated molecules, 298.15 K, ±1.8 kJ/mol):

bond: radicals formed, enthalpy of homolysis (kJ/mol)
C-S: C=C[CH][SiH3] + N#C[S], 229
C-Si: C=C[CH]SC#N + [SiH3], 291
C-H: C=C[C]([SiH3])SC#N + [H], 345
C-C: [CH]=C + N#CS[CH][SiH3], 386
Si-H: C=CC([SiH2])SC#N + [H], 386
C-S: C=CC([SiH3])[S] + [C]#N, 413
C-H: C=[C]C([SiH3])SC#N + [H], 450
C-H: [CH]=CC([SiH3])SC#N + [H], 468